Geometry (calculated, isolated molecules, Å, at the energy minimum):

28
C8H18N2
H -0.7399 3.7495 -1.8213
C -0.8087 -3.6559 -0.7382
H 1.8665 2.3760 -1.8496
C -0.4729 0.6024 0.4605
H 0.5937 -1.4709 2.8290
H -1.7713 -3.4165 -1.1920
N 0.3628 2.7416 -0.3881
H -1.9801 -1.4766 0.3891
H -1.6915 2.7318 -0.7350
H 1.5433 4.0811 -1.4639
C -1.0072 -1.7027 0.8334
H -0.9907 -4.3712 0.0647
H 2.4199 3.0675 -0.3131
H 0.8298 -2.6576 0.2377
H -1.1909 -2.3787 1.6722
H 1.6265 -0.7647 1.5683
C -0.7595 2.7979 -1.2940
H 0.0698 -1.7032 -1.0207
H -1.3555 0.6310 -0.1641
C 0.7189 -0.6141 2.1696
H 1.3482 1.5328 0.9963
H -0.1979 -4.1493 -1.4921
H 0.8650 0.2749 2.7827
N -0.4738 -0.4605 1.3716
H -0.7412 1.9866 -2.0381
C 1.6129 3.0791 -1.0436
C -0.1342 -2.4002 -0.2053
C 0.4577 1.5698 0.3840
SMILES: CCCN(C)/C=C/N(C)C

36
C17H17NO
H -2.4550 3.4152 -0.9669
C 0.2297 -0.2444 0.1702
C 2.7068 -2.9294 -1.0516
H -2.4786 1.1159 4.2980
H -0.4386 0.4062 3.0962
H -3.5753 3.6120 1.2328
C -0.5344 2.4773 -1.3406
O 2.6050 -0.3532 -0.0159
H 3.6250 -2.3837 -0.8893
C 1.5171 -4.9018 -1.7528
H -1.0219 1.5656 -1.6958
C -2.8555 2.9013 1.6256
H -0.2407 -0.8448 0.9540
C 0.3100 -4.2871 -1.4424
C 1.5416 -0.9147 -0.1882
C -1.4989 3.2629 -0.4642
H 1.2464 1.2201 1.3217
H 1.1574 3.0567 -0.1643
C -1.7280 2.5858 0.8623
H 1.4744 1.6652 -1.1786
H -1.0810 4.2578 -0.2830
C 0.4023 1.2048 0.6298
H -0.6215 -4.8134 -1.5933
N -3.1351 2.3937 2.8227
H -0.6460 -2.5261 -0.6968
H 3.6553 -4.6993 -1.7967
H 1.5251 -5.9088 -2.1452
C 0.7194 2.1311 -0.5467
H -0.4467 -0.2978 -0.6866
C -1.1128 1.1215 2.6414
C 0.2990 -2.9918 -0.9362
C 1.4975 -2.3047 -0.7379
C 2.7165 -4.2209 -1.5565
C -0.8300 1.6543 1.3823
H -0.2741 3.0585 -2.2250
C -2.2541 1.5161 3.3177
SMILES: O=C(C[C@H]1CCCc2cnccc21)c1ccccc1

21
C9H6N2O2S2
C -3.7426 -0.7360 -0.2847
C 2.8266 0.1484 1.0140
O 2.5500 0.6899 -1.5142
S -2.3736 2.0407 0.5434
C -0.1391 -1.6226 -0.7333
N -4.8991 -0.7838 -0.2429
C -2.3143 -0.6441 -0.3223
S 2.2581 -0.3485 -0.5765
N 0.2144 1.9005 0.3894
C -1.5340 -1.7275 -0.7027
O 2.7082 -1.6877 -0.8175
C -0.7700 2.6858 0.6866
C -0.2759 0.6686 0.0027
H 2.4035 1.1218 1.2429
H -0.6317 3.7043 1.0159
H 2.5407 -0.6064 1.7412
H 0.4685 -2.4643 -1.0319
C -1.6752 0.5522 0.0330
H -2.0148 -2.6548 -0.9764
H 3.9100 0.2025 0.9269
C 0.4904 -0.4391 -0.3934
SMILES: CS(=O)(=O)c1ccc(C#N)c2scnc12

27
C9H14O4
C -2.0919 -1.1456 -1.5639
H -0.4585 2.2343 0.3790
O -1.7677 0.1114 1.4116
H 1.5406 3.5405 -0.3375
O 1.7229 3.1597 1.6943
O -1.5648 -0.0909 -1.8086
C 1.6346 -0.5344 0.5044
C -0.7099 -0.2842 0.9848
C 1.6345 2.6988 0.3538
C 0.8395 -1.4809 -0.4087
H 2.0505 -1.0968 1.3419
H 0.9085 3.6218 1.9023
H 0.8005 0.8018 2.0388
C 0.6039 0.4806 1.0156
H -3.3441 -0.9374 -2.9303
H 2.5893 2.2147 0.1529
H -2.5666 -2.1950 0.1867
O -3.1412 -1.6104 -2.2687
H 0.4291 1.4512 -0.9115
H -0.3479 -2.3413 1.1512
H -1.5395 -3.0816 -0.9194
C -0.4941 -1.6403 0.3208
H 2.4671 -0.0620 -0.0144
C -1.7010 -2.1010 -0.4705
H 1.3469 -2.4309 -0.5675
C 0.4836 1.7324 0.1424
H 0.6759 -1.0145 -1.3796
SMILES: O=C(O)C[C@H]1CC[C@@H](CCO)C1=O